**Reaction enthalpies from bond strengths (calculated, isolated molecules, 298.15 K, bond dissociation enthalpies in kJ/mol, machine-learned potential, ±2 kJ/mol)**

CC(=O)OCCC(=O)O + C → CCOC(C)=O + CC(=O)O: ΔH 5.7 kJ/mol
  broken: C-C in CC(=O)OCCC(=O)O 357.6, C-H in C 438.0
  formed: C-C in CCOC(C)=O 377.3, C-H in CC(=O)O 412.6